## Bond strengths, calculated (isolated molecules, 298.15 K, ±2 kJ/mol)

### NC(=O)c1ccc(N)cn1

bond	radicals formed	bond dissociation enthalpy (kJ/mol)
N-H	[NH]c1ccc(C(N)=O)nc1 + [H]	385
C-C	N[C]=O + Nc1cc[c]nc1	427
C-N	[NH2] + Nc1ccc([C]=O)nc1	435
C-N	NC(=O)c1cc[c]cn1 + [NH2]	442
C-H	NC(=O)c1ccc(N)[c]n1 + [H]	449
C-H	NC(=O)c1c[c]c(N)cn1 + [H]	472
C-H	NC(=O)c1[c]cc(N)cn1 + [H]	482
N-H	[NH]C(=O)c1ccc(N)cn1 + [H]	484

### NC(=O)c1ccc(N)nc1

bond	radicals formed	bond dissociation enthalpy (kJ/mol)
N-H	[NH]c1ccc(C(N)=O)cn1 + [H]	404
C-N	[NH2] + Nc1ccc([C]=O)cn1	407
C-C	N[C]=O + Nc1cc[c]cn1	432
C-H	NC(=O)c1[c]nc(N)cc1 + [H]	439
C-N	NC(=O)c1cc[c]nc1 + [NH2]	446
N-H	[NH]C(=O)c1ccc(N)nc1 + [H]	460
C-H	NC(=O)c1[c]cc(N)nc1 + [H]	465
C-H	NC(=O)c1c[c]c(N)nc1 + [H]	473

### NC(=O)c1ccc(O)cn1

bond	radicals formed	bond dissociation enthalpy (kJ/mol)
O-H	NC(=O)c1ccc([O])cn1 + [H]	372
C-C	N[C]=O + Oc1cc[c]nc1	424
C-N	[NH2] + O=[C]c1ccc(O)cn1	436
C-H	NC(=O)c1ccc(O)[c]n1 + [H]	448
C-O	NC(=O)c1cc[c]cn1 + [OH]	469
C-H	NC(=O)c1c[c]c(O)cn1 + [H]	473
C-H	NC(=O)c1[c]cc(O)cn1 + [H]	483
N-H	[NH]C(=O)c1ccc(O)cn1 + [H]	485

### NC(=O)c1ccc(O)nc1

bond	radicals formed	bond dissociation enthalpy (kJ/mol)
C-N	[NH2] + O=[C]c1ccc(O)nc1	410
O-H	NC(=O)c1ccc([O])nc1 + [H]	411
C-C	N[C]=O + Oc1cc[c]cn1	430
C-H	NC(=O)c1[c]nc(O)cc1 + [H]	444
N-H	[NH]C(=O)c1ccc(O)nc1 + [H]	462
C-H	NC(=O)c1[c]cc(O)nc1 + [H]	466
C-H	NC(=O)c1c[c]c(O)nc1 + [H]	482
C-O	NC(=O)c1cc[c]nc1 + [OH]	485

### NC(=O)c1ccc([N+](=O)[O-])nc1

bond	radicals formed	bond dissociation enthalpy (kJ/mol)
C-N	NC(=O)c1cc[c]nc1 + O=[N+][O-]	275
C-N	[NH2] + O=[C]c1ccc([N+](=O)[O-])nc1	418
C-C	N[C]=O + O=[N+]([O-])c1cc[c]cn1	421
C-H	NC(=O)c1[c]nc([N+](=O)[O-])cc1 + [H]	445
N-H	[NH]C(=O)c1ccc([N+](=O)[O-])nc1 + [H]	467
C-H	NC(=O)c1[c]cc([N+](=O)[O-])nc1 + [H]	469
C-H	NC(=O)c1c[c]c([N+](=O)[O-])nc1 + [H]	483

### NCc1ccc(-c2ccccc2)cn1

bond	radicals formed	bond dissociation enthalpy (kJ/mol)
C-N	[NH2] + [CH2]c1ccc(-c2ccccc2)cn1	311
C-H	N[CH]c1ccc(-c2ccccc2)cn1 + [H]	318
C-C	[CH2]N + [c]1ccc(-c2ccccc2)cn1	388
N-H	[NH]Cc1ccc(-c2ccccc2)cn1 + [H]	418
C-H	NCc1ccc(-c2ccccc2)[c]n1 + [H]	445
C-H	NCc1c[c]c(-c2ccccc2)cn1 + [H]	468
C-H	NCc1ccc(-c2[c]cccc2)cn1 + [H]	471
C-H	NCc1ccc(-c2c[c]ccc2)cn1 + [H]	472
C-H	NCc1[c]cc(-c2ccccc2)cn1 + [H]	472
C-H	NCc1ccc(-c2cc[c]cc2)cn1 + [H]	473
C-C	NCc1cc[c]cn1 + [c]1ccccc1	497